**Bond strengths of COC(C)=NCBr (calculated, isolated molecules, 298.15 K, ±0.4 kcal/mol)**

bond: radicals formed, bond dissociation enthalpy (kcal/mol)
- C-O: [CH3] + CC([O])=NCBr, 73.4
- C-O: C[O] + C[C]=NCBr, 99.0
- C-C: CO[C]=NCBr + [CH3], 97.1
- C-N: COC(C)=[N] + [CH2]Br, 80.7
- C-Br: [CH2]N=C(C)OC + [Br], 60.7
- C-H: [CH2]OC(C)=NCBr + [H], 99.6
- C-H: [CH2]C(=NCBr)OC + [H], 96.0
- C-H: COC(C)=N[CH]Br + [H], 89.4